Proton affinities of Cc1ccc(CNC(=O)C(N)Br)cc1, calculated (gas phase, 298.15 K, ±0.6 kcal/mol):

ion formed: atom | proton affinity (kcal/mol)
- Cc1ccc(CNC(=[OH+])C(N)Br)cc1: O | 216.0
- Cc1ccc(CNC(=O)C([NH3+])Br)cc1: N | 212.9